Molecules relaxed and distorted: calculated positions (Å); atoms in the order of the SMILES, hydrogens last

C#CCC(=S)OCc1ccc(C)cc1

96.2 kcal/mol higher:
{"atoms": ["C", "C", "C", "C", "S", "O", "C", "C", "C", "C", "C", "C", "C", "C", "H", "H", "H", "H", "H", "H", "H", "H", "H", "H", "H", "H"],
 "positions": [[-0.567, -3.962, 1.76], [-1.381, -3.603, 1.323], [-2.573, -3.086, 0.654], [-2.225, -2.338, -0.616], [-2.77, -2.746, -2.094], [-1.436, -1.314, -0.325], [-0.942, -0.507, -1.412], [-0.027, 0.523, -0.83], [-0.249, 1.875, -1.058], [0.617, 2.832, -0.534], [1.716, 2.456, 0.233], [2.667, 3.482, 0.781], [1.925, 1.095, 0.466], [1.07, 0.139, -0.061], [0.473, -4.426, 2.332], [-3.093, -2.394, 1.32], [-3.249, -3.898, 0.403], [-1.787, -0.056, -1.931], [-0.432, -1.17, -2.111], [-1.104, 2.188, -1.643], [0.43, 3.881, -0.718], [2.981, 3.225, 1.792], [3.564, 3.545, 0.164], [2.209, 4.469, 0.806], [2.769, 0.782, 1.069], [1.241, -0.912, 0.137]]}

Relaxed:
{"atoms": ["C", "C", "C", "C", "S", "O", "C", "C", "C", "C", "C", "C", "C", "C", "H", "H", "H", "H", "H", "H", "H", "H", "H", "H", "H", "H"],
 "positions": [[-0.393, -4.04, 1.856], [-1.381, -3.603, 1.323], [-2.573, -3.086, 0.654], [-2.225, -2.338, -0.616], [-2.77, -2.746, -2.094], [-1.436, -1.314, -0.325], [-0.942, -0.507, -1.412], [-0.027, 0.523, -0.83], [-0.249, 1.875, -1.058], [0.617, 2.832, -0.534], [1.716, 2.456, 0.233], [2.667, 3.482, 0.781], [1.925, 1.095, 0.466], [1.07, 0.139, -0.061], [0.473, -4.426, 2.332], [-3.093, -2.394, 1.32], [-3.249, -3.898, 0.403], [-1.787, -0.056, -1.931], [-0.432, -1.17, -2.111], [-1.104, 2.188, -1.643], [0.43, 3.881, -0.718], [2.981, 3.225, 1.792], [3.564, 3.545, 0.164], [2.209, 4.469, 0.806], [2.769, 0.782, 1.069], [1.241, -0.912, 0.137]]}

CS[C@H](N)CS(C)(=O)=O

115.8 kcal/mol higher:
{"atoms": ["C", "S", "C", "N", "C", "S", "C", "O", "O", "H", "H", "H", "H", "H", "H", "H", "H", "H", "H", "H"],
 "positions": [[2.026, -2.49, -0.224], [0.651, -2.548, 0.626], [0.135, -0.562, 0.769], [-0.881, -0.281, 1.68], [-0.255, -0.077, -0.682], [-0.275, 1.589, -0.992], [-1.495, 2.454, -0.058], [-0.368, 1.785, -2.228], [1.129, 1.998, -0.494], [2.64, -1.824, 0.102], [2.357, -3.362, -0.193], [1.892, -2.302, -1.216], [0.93, -0.131, 0.995], [-1.756, -0.823, 1.585], [-0.484, -0.573, 2.578], [-1.333, -0.44, -0.968], [0.389, -0.551, -1.425], [-1.306, 2.264, 1.023], [-1.416, 3.554, -0.177], [-2.406, 2.03, -0.355]]}

Relaxed:
{"atoms": ["C", "S", "C", "N", "C", "S", "C", "O", "O", "H", "H", "H", "H", "H", "H", "H", "H", "H", "H", "H"],
 "positions": [[1.978, -2.452, -0.265], [0.446, -2.394, 0.683], [0.125, -0.592, 0.685], [-0.868, -0.25, 1.681], [-0.329, -0.127, -0.687], [-0.159, 1.629, -0.971], [-1.442, 2.403, -0.043], [-0.433, 1.843, -2.362], [1.103, 2.032, -0.418], [2.735, -1.822, 0.196], [2.316, -3.484, -0.249], [1.825, -2.152, -1.3], [1.06, -0.093, 0.938], [-1.72, -0.774, 1.518], [-0.536, -0.506, 2.602], [-1.36, -0.413, -0.892], [0.299, -0.54, -1.476], [-1.307, 2.173, 1.008], [-1.332, 3.468, -0.241], [-2.403, 2.051, -0.408]]}

C/N=C(\CCO)N(C)C

121.6 kcal/mol higher:
{"atoms": ["C", "N", "C", "C", "C", "O", "N", "C", "C", "H", "H", "H", "H", "H", "H", "H", "H", "H", "H", "H", "H", "H", "H"],
 "positions": [[-1.982, 0.475, 1.667], [-1.521, 0.759, 0.321], [-0.355, -0.015, 0.051], [0.174, -1.1, 0.824], [1.403, -0.673, 1.426], [2.423, -0.072, 0.805], [0.149, 0.48, -1.162], [-0.375, 1.484, -1.7], [0.807, -0.683, -1.901], [-2.634, -0.441, 1.641], [-2.953, 1.057, 1.892], [-1.489, 0.502, 2.471], [0.404, -1.959, 0.284], [-0.41, -1.514, 1.615], [1.208, 0.241, 2.152], [1.697, -1.359, 2.167], [2.131, 0.359, 0.017], [-0.624, 2.455, -1.251], [0.383, 1.76, -2.592], [-1.299, 1.299, -2.21], [1.38, -0.217, -2.873], [1.457, -1.357, -1.52], [-0.15, -1.234, -2.398]]}

Relaxed:
{"atoms": ["C", "N", "C", "C", "C", "O", "N", "C", "C", "H", "H", "H", "H", "H", "H", "H", "H", "H", "H", "H", "H", "H", "H"],
 "positions": [[-2.097, 0.406, 1.676], [-1.457, 0.695, 0.403], [-0.439, 0.009, 0.052], [0.194, -1.1, 0.858], [1.431, -0.584, 1.596], [2.468, -0.197, 0.717], [0.258, 0.398, -1.103], [-0.342, 1.51, -1.829], [0.724, -0.654, -2.0], [-2.58, -0.574, 1.675], [-2.865, 1.153, 1.853], [-1.4, 0.438, 2.516], [0.479, -1.942, 0.232], [-0.526, -1.468, 1.586], [1.143, 0.249, 2.246], [1.838, -1.374, 2.224], [2.072, 0.399, 0.069], [-0.529, 2.332, -1.149], [0.352, 1.82, -2.607], [-1.297, 1.229, -2.284], [1.306, -0.191, -2.793], [1.373, -1.352, -1.481], [-0.107, -1.201, -2.459]]}

COc1ccc(-c2ccc(C(N)=O)o2)cc1

Relaxed:
{"atoms": ["C", "O", "C", "C", "C", "C", "C", "C", "C", "C", "C", "N", "O", "O", "C", "C", "H", "H", "H", "H", "H", "H", "H", "H", "H", "H", "H"],
 "positions": [[4.658, -0.373, 1.774], [4.284, -0.084, 0.44], [2.955, -0.029, 0.172], [2.614, 0.263, -1.152], [1.288, 0.342, -1.526], [0.264, 0.132, -0.592], [-1.129, 0.218, -1.002], [-1.737, 0.477, -2.198], [-3.14, 0.42, -1.967], [-3.295, 0.132, -0.649], [-4.509, -0.049, 0.162], [-4.29, -0.33, 1.471], [-5.618, 0.054, -0.33], [-2.075, 0.005, -0.045], [0.616, -0.158, 0.722], [1.95, -0.24, 1.112], [4.293, -1.354, 2.082], [5.742, -0.368, 1.788], [4.28, 0.387, 2.461], [3.408, 0.423, -1.867], [1.042, 0.569, -2.554], [-1.242, 0.683, -3.13], [-3.942, 0.568, -2.667], [-5.086, -0.472, 2.064], [-3.361, -0.421, 1.836], [-0.158, -0.325, 1.457], [2.186, -0.468, 2.14]]}

9.8 kcal/mol higher:
{"atoms": ["C", "O", "C", "C", "C", "C", "C", "C", "C", "C", "C", "N", "O", "O", "C", "C", "H", "H", "H", "H", "H", "H", "H", "H", "H", "H", "H"],
 "positions": [[4.634, -0.355, 1.784], [4.294, -0.1, 0.433], [2.952, -0.003, 0.182], [2.608, 0.261, -1.193], [1.292, 0.36, -1.541], [0.286, 0.131, -0.564], [-1.116, 0.209, -0.998], [-1.754, 0.473, -2.199], [-3.164, 0.411, -1.952], [-3.309, 0.153, -0.645], [-4.511, 0.002, 0.188], [-4.298, -0.346, 1.475], [-5.618, 0.073, -0.335], [-2.106, 0.028, -0.066], [0.613, -0.153, 0.766], [1.951, -0.265, 1.106], [4.312, -1.334, 2.092], [5.742, -0.341, 1.775], [4.275, 0.373, 2.446], [3.363, 0.459, -1.867], [1.044, 0.58, -2.531], [-1.235, 0.719, -3.104], [-3.923, 0.585, -2.674], [-5.083, -0.481, 2.042], [-3.362, -0.422, 1.873], [-0.184, -0.288, 1.448], [2.175, -0.476, 2.099]]}

CS/N=C\C=C\[C@H]1CO1

Relaxed:
{"atoms": ["C", "S", "N", "C", "C", "C", "C", "C", "O", "H", "H", "H", "H", "H", "H", "H", "H", "H"],
 "positions": [[2.542, 3.402, 1.265], [1.179, 2.435, 0.626], [1.793, 0.912, 1.017], [1.11, -0.137, 0.725], [-0.188, -0.204, 0.073], [-0.775, -1.376, -0.206], [-2.072, -1.49, -0.884], [-2.372, -2.647, -1.735], [-2.921, -2.553, -0.424], [2.654, 3.237, 2.332], [2.291, 4.446, 1.081], [3.46, 3.15, 0.744], [1.567, -1.083, 1.004], [-0.679, 0.725, -0.193], [-0.292, -2.308, 0.068], [-2.593, -0.562, -1.083], [-3.083, -2.533, -2.543], [-1.619, -3.413, -1.862]]}

5.7 kcal/mol higher:
{"atoms": ["C", "S", "N", "C", "C", "C", "C", "C", "O", "H", "H", "H", "H", "H", "H", "H", "H", "H"],
 "positions": [[2.561, 3.38, 1.286], [1.186, 2.473, 0.644], [1.778, 0.925, 1.003], [1.104, -0.108, 0.705], [-0.182, -0.159, 0.08], [-0.756, -1.378, -0.205], [-2.062, -1.489, -0.899], [-2.401, -2.658, -1.717], [-2.942, -2.58, -0.414], [2.682, 3.243, 2.335], [2.275, 4.45, 1.073], [3.448, 3.181, 0.753], [1.589, -1.046, 1.02], [-0.673, 0.72, -0.189], [-0.263, -2.339, 0.087], [-2.576, -0.56, -1.081], [-3.097, -2.577, -2.556], [-1.602, -3.432, -1.862]]}

CC#C/C=C\C(C=O)C=O

Relaxed:
{"atoms": ["C", "C", "C", "C", "C", "C", "C", "O", "C", "O", "H", "H", "H", "H", "H", "H", "H", "H"],
 "positions": [[2.511, -0.14, 2.292], [1.296, 0.424, 1.716], [0.288, 0.897, 1.243], [-0.898, 1.425, 0.655], [-1.539, 0.812, -0.352], [-1.042, -0.46, -0.954], [0.364, -0.349, -1.543], [0.972, -1.309, -1.942], [-1.953, -1.013, -2.039], [-3.012, -0.525, -2.336], [3.315, -0.148, 1.556], [2.342, -1.164, 2.619], [2.837, 0.446, 3.148], [-1.285, 2.352, 1.053], [-2.44, 1.24, -0.766], [-0.962, -1.252, -0.2], [0.776, 0.671, -1.605], [-1.563, -1.908, -2.546]]}

10.1 kcal/mol higher:
{"atoms": ["C", "C", "C", "C", "C", "C", "C", "O", "C", "O", "H", "H", "H", "H", "H", "H", "H", "H"],
 "positions": [[2.48, -0.159, 2.27], [1.33, 0.424, 1.734], [0.29, 0.901, 1.245], [-0.921, 1.421, 0.668], [-1.541, 0.822, -0.375], [-1.031, -0.463, -0.942], [0.378, -0.386, -1.534], [0.955, -1.283, -1.956], [-1.935, -1.017, -2.004], [-3.012, -0.554, -2.336], [3.272, -0.132, 1.532], [2.335, -1.153, 2.632], [2.833, 0.467, 3.161], [-1.297, 2.322, 1.075], [-2.443, 1.21, -0.796], [-1.009, -1.237, -0.203], [0.788, 0.679, -1.618], [-1.531, -1.904, -2.534]]}

C=C[C@H](CO)C[C@H](C=C)OC

Relaxed:
{"atoms": ["C", "C", "C", "C", "O", "C", "C", "C", "C", "O", "C", "H", "H", "H", "H", "H", "H", "H", "H", "H", "H", "H", "H", "H", "H", "H", "H"],
 "positions": [[-3.071, 1.674, -1.546], [-1.931, 1.803, -0.868], [-1.169, 0.663, -0.262], [-0.966, 0.898, 1.239], [-0.029, 1.924, 1.512], [0.15, 0.489, -1.03], [1.103, -0.596, -0.536], [0.431, -1.939, -0.437], [0.234, -2.617, 0.69], [1.678, -0.183, 0.697], [2.948, -0.762, 0.933], [-3.583, 2.532, -1.958], [-3.522, 0.703, -1.702], [-1.499, 2.788, -0.721], [-1.764, -0.249, -0.37], [-0.662, -0.033, 1.719], [-1.912, 1.213, 1.677], [0.835, 1.522, 1.377], [0.695, 1.435, -1.031], [-0.096, 0.267, -2.07], [1.911, -0.674, -1.277], [0.084, -2.346, -1.381], [0.569, -2.227, 1.642], [-0.269, -3.572, 0.685], [3.671, -0.418, 0.19], [2.899, -1.852, 0.905], [3.265, -0.442, 1.921]]}

52.6 kcal/mol higher:
{"atoms": ["C", "C", "C", "C", "O", "C", "C", "C", "C", "O", "C", "H", "H", "H", "H", "H", "H", "H", "H", "H", "H", "H", "H", "H", "H", "H", "H"],
 "positions": [[-3.135, 1.718, -1.56], [-1.934, 1.751, -0.865], [-1.199, 0.689, -0.159], [-0.949, 0.886, 1.183], [-0.064, 1.878, 1.459], [0.159, 0.503, -1.064], [1.092, -0.553, -0.509], [0.391, -1.933, -0.382], [0.201, -2.606, 0.662], [1.641, -0.181, 0.682], [2.961, -0.747, 0.873], [-3.524, 2.443, -1.936], [-3.506, 0.707, -1.74], [-1.497, 2.801, -0.661], [-1.795, -0.26, -0.371], [-0.626, -0.038, 1.635], [-1.853, 1.206, 1.699], [0.839, 1.535, 1.418], [0.653, 1.42, -0.997], [-0.176, 0.315, -2.03], [1.882, -0.659, -1.264], [0.111, -2.333, -1.379], [0.544, -2.286, 1.661], [-0.234, -3.64, 0.642], [3.682, -0.419, 0.181], [2.886, -1.878, 0.908], [3.3, -0.444, 1.892]]}